**Calculated reaction energies (gas phase, 298.15 K, ±0.7 kcal/mol)**

reaction,ΔH (kcal/mol),Gibbs energy of reaction (kcal/mol)
BrC=Cc1ccncc1 + C=CC=C -> BrC1CC=CCC1c1ccncc1,-41.2,-26.0
BrC=Cc1ccncc1 + O -> OC(CBr)c1ccncc1,-11.2,0.6